Enthalpies of homolysis of CC(O)(C#N)CCl, calculated (gas phase, 298.15 K, ±0.019 eV)

| bond | radicals formed | enthalpy of homolysis (eV) |
| --- | --- | --- |
| C-C | methyl radical, [CH3] + N#C[C](O)CCl | 3.469 |
| C-O | C[C](C#N)CCl + hydroxyl radical, [OH] | 3.735 |
| C-C | C[C](O)CCl + [C]#N | 4.770 |
| C-C | C[C](O)C#N + [CH2]Cl | 3.266 |
| C-Cl | [CH2]C(C)(O)C#N + chlorine atom, [Cl] | 3.708 |
| C-H | [CH2]C(O)(C#N)CCl + hydrogen atom, [H] | 4.522 |
| O-H | CC([O])(C#N)CCl + hydrogen atom, [H] | 4.787 |
| C-H | CC(O)(C#N)[CH]Cl + hydrogen atom, [H] | 4.329 |